Calculated enthalpies of isomers of C9H12N4 (isolated molecules, 298.15 K, ±0.2 kcal/mol):

{"isomer": "C(=N\\c1cccnn1)/[C@@H]1CCNC1", "enthalpy_above_the_lowest_of_these_kcal_per_mol": 0.0}
{"isomer": "C(=N/c1cccnn1)/[C@@H]1CCNC1", "enthalpy_above_the_lowest_of_these_kcal_per_mol": 1.6}